Conformers (calculated, gas phase, atoms numbered as in the SMILES, hydrogens last, from a machine-learned potential, ±0.4 kJ/mol)

**NCCO/C=C\C(F)(F)F**

| conformer | shape | relative energy (kJ/mol) |
| --- | --- | --- |
| 1 | H11-N1-C2-C3 -168°; N1-C2-C3-O4 -61°; C2-C3-O4-C5 97°; C3-O4-C5-C6 -164°; C5-C6-C7-F8 58° | 0.0 |
| 2 | H11-N1-C2-C3 -178°; N1-C2-C3-O4 -65°; C2-C3-O4-C5 167°; C3-O4-C5-C6 175°; C5-C6-C7-F8 177° | 0.2 |
| 3 | H11-N1-C2-C3 -180°; N1-C2-C3-O4 -65°; C2-C3-O4-C5 173°; C3-O4-C5-C6 -176°; C5-C6-C7-F8 175° | 0.2 |
| 4 | H11-N1-C2-C3 178°; N1-C2-C3-O4 -62°; C2-C3-O4-C5 -77°; C3-O4-C5-C6 156°; C5-C6-C7-F8 67° | 0.6 |
| 5 | H11-N1-C2-C3 -62°; N1-C2-C3-O4 -62°; C2-C3-O4-C5 176°; C3-O4-C5-C6 0°; C5-C6-C7-F8 59° | 10.2 |

**C[Si](C)(C)c1ccccc1S(=O)(=O)CNc1nnn[nH]1**

| conformer | shape | relative energy (kJ/mol) |
| --- | --- | --- |
| 1 | C1-Si2-C5-C6 12°; C9-C10-S11-O12 154°; C10-S11-C14-N15 59°; S11-C14-N15-C16 91°; C14-N15-C16-N17 140°; hydrogen bond N20-H···O13 1.99 Å | 0.0 |
| 2 | C1-Si2-C5-C6 10°; C9-C10-S11-O12 17°; C10-S11-C14-N15 67°; S11-C14-N15-C16 -91°; C14-N15-C16-N17 -20° | 0.6 |
| 3 | C1-Si2-C5-C6 -3°; C9-C10-S11-O12 -171°; C10-S11-C14-N15 62°; S11-C14-N15-C16 -93°; C14-N15-C16-N17 -16° | 4.1 |
| 4 | C1-Si2-C5-C6 124°; C9-C10-S11-O12 155°; C10-S11-C14-N15 67°; S11-C14-N15-C16 -81°; C14-N15-C16-N17 159° | 4.9 |